## Electron affinities of radicals (calculated, gas phase, 298.15 K, ±0.6 kcal/mol)

| radical | anion | electron affinity (kcal/mol) |
| --- | --- | --- |
| [CH2]S(=O)(=O)c1ccc2ccc(C(F)(F)F)nc2c1 | [CH2-]S(=O)(=O)c1ccc2ccc(C(F)(F)F)nc2c1 | 63.6 |
| [CH2]S(=O)(=O)c1ccc2ccc(C3CC3)cc2n1 | [CH2-]S(=O)(=O)c1ccc2ccc(C3CC3)cc2n1 | 55.5 |
| [CH2]S(=O)(=O)c1ccc2ccc(C3CC3)nc2c1 | [CH2-]S(=O)(=O)c1ccc2ccc(C3CC3)nc2c1 | 57.3 |
| [CH2]S(=O)(=O)c1ccc2ccc(C=O)cc2n1 | [CH2-]S(=O)(=O)c1ccc2ccc(C=O)cc2n1 | 62.5 |